Proton affinities (calculated, gas phase, 298.15 K, ±2 kJ/mol):

NC(=O)COC(=O)C(N)C1CC1

ion formed: atom; proton affinity (kJ/mol)
- NC(=O)COC(=O)C([NH3+])C1CC1: N; 959

NC(=O)COC(=O)C(N)CO

- NC(=O)COC(=O)C([NH3+])CO: N; 945
- NC(=O)COC(=O)C(N)C[OH2+]: O; 907
- NC(=O)COC(=[OH+])C(N)CO: O; 881